# Geometry, computed (gas phase, Å, at the energy minimum)

## C=CC/C=C\C(=O)OCCC=C, C10H14O2

26
C=CC/C=C\C(=O)OCCC=C C10H14O2
C -0.5985 -2.6047 1.2398
H -2.3438 -3.0235 0.0700
C 1.3250 -0.5466 -1.0821
C -2.0846 -2.4490 0.9603
O 0.1629 -2.1495 0.1125
H 2.4643 4.2981 -1.0176
H 3.3008 2.0977 -0.4976
H -3.2811 0.5080 -0.4370
C 1.4781 3.9587 -0.7283
C -2.4936 -1.0207 0.7804
H 0.2732 2.3801 -0.0482
H -2.6204 -2.8899 1.8054
H 2.4573 0.7180 -2.2631
H -3.1689 -1.1679 -1.2086
C -3.0081 -0.5334 -0.3467
C 0.6614 -0.8984 0.1878
H -2.3270 -0.3581 1.6223
C 2.3341 1.6477 -0.2711
C 1.2666 2.7037 -0.3362
O 0.5611 -0.1915 1.1629
H 1.1898 -1.2508 -1.8900
H 0.6742 4.6796 -0.7616
H -0.2988 -2.0466 2.1237
C 2.0511 0.5623 -1.2701
H 2.3625 1.2296 0.7326
H -0.3374 -3.6530 1.3605

Rotational constants (GHz): 1.563, 0.486, 0.420

## C=C(C)C(=O)C(=O)C=O, C6H6O3

15
C=C(C)C(=O)C(=O)C=O C6H6O3
H 3.1872 -0.5862 1.9279
C 2.4023 0.0206 1.4503
C -0.0920 0.0073 0.7429
H -1.8597 1.8406 -0.3214
O 2.5064 1.2001 1.2386
C 1.1965 -0.7783 0.9715
C -0.1938 -0.6043 -1.6122
H -2.4099 0.8212 -1.6661
C -2.0239 0.8156 -0.6501
O -0.5329 0.5691 1.7249
H -0.6553 -0.5784 -2.5891
H -2.7730 0.3881 0.0147
H 0.7197 -1.1709 -1.5104
O 1.2800 -1.9776 0.8534
C -0.7515 0.0331 -0.5751

Rotational constants (GHz): 2.556, 1.209, 1.050

## FC(F)(F)c1ccc(CCCC2CCC2)cc1, C14H17F3

34
FC(F)(F)c1ccc(CCCC2CCC2)cc1 C14H17F3
H -0.6058 -1.8614 3.1573
H 2.6060 -1.4194 0.1735
C -2.4059 -2.0565 1.9573
H -0.4551 -0.9339 0.2597
H 0.9404 3.4102 -1.8563
C -1.7826 -0.1137 2.6304
C 0.7325 1.6153 -3.0134
H -4.0053 -0.5427 2.5016
H -2.5578 -3.0969 2.2368
C 0.9024 0.2368 -3.0423
H 3.1437 0.1168 0.8328
C 2.2725 -0.4166 0.4482
H 0.3314 -2.3684 0.8976
F -0.4329 3.4493 -3.9169
C -1.0322 -1.4142 2.2553
C 1.7599 0.2901 -0.7763
C 1.0747 2.3386 -1.8752
C -3.0575 -0.9618 2.8300
H 1.5398 -1.4902 -1.9492
F 1.2378 2.6962 -5.0415
H 0.8861 0.4851 1.8296
H -2.6651 -1.9273 0.9055
C 1.2166 -0.5202 1.5530
H 1.6791 -0.9536 2.4431
C 1.5826 1.6749 -0.7675
H 0.6331 -0.3223 -3.9263
C 0.2324 2.3314 -4.2303
H -3.1532 -1.2894 3.8640
F -0.5910 1.5687 -4.9586
H -1.8738 0.5350 1.7572
C 0.0066 -1.3553 1.1578
H 1.8449 2.2400 0.1177
H -1.4169 0.4713 3.4718
C 1.4126 -0.4160 -1.9266

Rotational constants (GHz): 0.808, 0.191, 0.174

## CC(C)[C@]12CCS[C@@H]1NC2, C8H15NS

25
CC(C)[C@]12CCS[C@@H]1NC2 C8H15NS
H 3.1503 -1.0927 -0.8223
S 0.9518 -1.7388 -1.6553
H -1.7821 -0.4972 -1.6603
C 1.7304 0.0783 0.3934
C -0.4681 0.8131 -0.5205
H -0.2049 -1.0750 2.4011
N -1.1294 -1.8153 0.5697
H 0.9343 -2.1971 0.6357
H 2.2316 -0.4121 1.2267
C -1.8309 0.4197 -1.0805
H -2.1865 1.2226 -1.7288
H -1.5530 -0.0600 1.8003
C 2.2174 -0.5537 -0.9629
H -1.2977 2.0611 1.0513
H 2.3740 0.2096 -1.7210
H -2.5649 0.2769 -0.2887
C -0.7300 -0.7116 1.5142
H -0.9732 2.9140 -0.4510
H 0.3570 2.4925 0.6237
C -0.5940 2.1450 0.2214
H -1.2711 -2.7129 1.0160
C 0.2365 -0.2043 0.4029
C 0.2165 -1.6642 -0.0000
H 1.9918 1.1346 0.4118
H 0.1944 0.9673 -1.3765

Rotational constants (GHz): 1.556, 1.077, 0.959

## C#CCCN(C)/C=C\P(C)C, C9H16NP

27
C#CCCN(C)/C=C\P(C)C C9H16NP
H 1.8866 0.7145 3.2965
P 1.6845 -0.2604 1.0507
N -0.7951 0.7419 -1.2116
H 2.4601 -0.9650 3.2425
H -4.5989 -2.2942 -1.4074
H -0.4594 -2.6055 -0.6927
C -1.0152 -1.6727 -0.5854
H -0.8445 2.3947 -0.0321
H 0.7133 -0.6651 -1.3377
C -2.0055 1.2035 -1.8656
H -0.5836 -0.8305 -2.5257
H 0.7262 -0.6271 3.2546
C 1.6908 -0.2791 2.8883
H -0.9136 -1.3690 0.4570
H -2.0518 2.2891 -1.8095
H -1.9773 0.9156 -2.9154
C -3.5799 -2.1136 -1.1713
H -2.9103 0.7852 -1.4214
C -0.3435 1.4375 -0.1269
H 3.4162 1.4589 1.3540
C 3.3281 0.5272 0.7927
C 0.6132 1.1694 0.7973
H 3.4670 0.7401 -0.2662
H 0.7667 1.9839 1.5009
C -2.4230 -1.9121 -0.8971
H 4.1143 -0.1577 1.1119
C -0.3654 -0.6096 -1.4805

Rotational constants (GHz): 1.577, 0.512, 0.446

## CSCC(=O)OCC(C)C, C7H14O2S

24
CSCC(=O)OCC(C)C C7H14O2S
C 0.1220 1.1974 -2.4887
H -1.9381 -1.1452 1.8753
C 0.1102 -1.0899 1.1878
H -1.6561 3.7276 -0.4333
H -1.4963 -2.4861 0.8181
C 0.9195 -1.4364 -0.0485
C 0.6908 -1.8434 2.3776
S -1.4364 1.9008 -1.8972
C -1.3638 -1.4157 0.9896
H -1.7777 -0.8789 0.1377
H -0.2208 3.9340 -1.4554
H 1.9712 -1.1932 0.0913
H 1.7405 -1.5954 2.5338
H 0.8142 -2.4930 -0.2907
O 1.6255 1.0690 -0.6256
C -0.7915 3.2247 -0.8601
C 0.8319 0.5205 -1.3508
O 0.4323 -0.7502 -1.2163
H -0.1690 2.8291 -0.0620
H -0.1425 0.4799 -3.2609
H 0.1462 -1.5996 3.2887
H 0.2208 -0.0175 1.3637
H 0.7527 1.9828 -2.8978
H 0.6145 -2.9215 2.2236

Rotational constants (GHz): 1.834, 0.625, 0.577